A distorted molecule, calculated positions (Å), relaxed positions (Å), forces (eV/Å, ±0.009) and work on the way back, half of force times distance (eV). Atoms in the order of the SMILES, hydrogens last

# OC[C@H]([SiH3])Cc1ccc(C(F)(F)F)cc1

atom  x (Å)  y (Å)  z (Å)  x0 (Å)  y0 (Å)  z0 (Å)  Fx (eV/Å)  Fy (eV/Å)  Fz (eV/Å)  work (eV)
O1    1.27   -1.96  2.18   1.20    -2.05   2.00    -0.78      -0.06      0.43       -0.01
C2    1.61   -0.88  1.27   1.77    -1.03   1.17    6.57       -11.47     -5.93      1.68
C3    1.40   0.31   1.77   1.29    0.31    1.70    -3.36      9.95       -1.67      0.24
Si4   1.81   0.50   3.56   1.79    0.56    3.50    2.38       0.67       -2.06      0.06
C5    -0.43  0.56   1.50   -0.23   0.48    1.54    3.27       -5.58      0.79       0.57
C6    -0.78  0.46   0.07   -0.68   0.38    0.11    -1.00      -8.72      5.54       0.41
C7    -1.26  -0.80  -0.42  -1.28   -0.78   -0.38   2.79       5.70       6.17       0.15
C8    -1.56  -0.84  -1.64  -1.64   -0.90   -1.71   -3.67      -5.08      -7.94      0.58
C9    -1.31  0.15   -2.61  -1.42   0.16    -2.58   0.38       2.78       0.74       0.00
C10   -1.69  0.07   -4.08  -1.77   0.02    -4.03   1.04       -1.99      -0.59      -0.01
F11   -0.73  -0.51  -4.91  -0.74   -0.48   -4.74   -0.12      0.32       1.44       0.13
F12   -2.02  1.13   -4.73  -2.08   1.20    -4.59   0.37       2.77       0.22       0.10
F13   -2.74  -0.69  -4.21  -2.81   -0.80   -4.23   -1.60      -1.96      0.37       0.16
C14   -0.79  1.40   -2.05  -0.83   1.33    -2.12   -3.54      -11.53     0.78       0.45
C15   -0.50  1.32   -0.77  -0.47   1.44    -0.78   2.82       9.35       -1.91      0.61
H16   1.33   -2.85  1.79   1.50    -2.90   1.69    0.12       1.11       -0.07      -0.01
H17   1.41   -1.31  0.17   1.46    -1.18   0.13    -0.72      1.80       1.95       0.06
H18   2.87   -1.05  1.10   2.86    -1.08   1.21    -2.57      0.75       0.69       0.04
H19   2.04   1.16   0.85   1.79    1.08    1.11    -1.98      -2.27      3.12       0.74
H20   3.19   -0.04  3.64   3.19    0.13    3.69    -0.21      0.28       0.37       0.03
H21   1.61   1.87   3.85   1.69    2.00    3.81    0.32       1.44       0.33       0.10
H22   0.92   -0.10  4.36   0.91    -0.18   4.41    -2.10      -1.89      1.94       0.13
H23   -0.68  -0.48  2.17   -0.74   -0.27   2.13    -0.20      3.30       -1.74      0.39
H24   -0.73  1.47   1.79   -0.52   1.46    1.94    -0.92      2.90       2.18       0.05
H25   -1.32  -1.44  0.35   -1.45   -1.61   0.30    -0.91      -3.11      1.78       0.28
H26   -2.10  -1.88  -1.79  -2.11   -1.81   -2.07   1.12       2.11       -1.24      0.24
H27   -0.64  2.02   -2.70  -0.67   2.16    -2.79   2.01       7.76       -6.38      0.80
H28   -0.08  2.25   -0.43  -0.02   2.35    -0.42   0.47       0.67       0.69       0.05

Sum of the work: 8.04 eV. Energy above the relaxed shape: 8.23 eV